**Calculated acidities (gas phase, 298.15 K, ±0.02 eV)**

COP(=O)(OC)Oc1ccc(C(C)=O)o1:

ion formed: atom | deprotonation enthalpy (eV)
[CH2-]C(=O)c1ccc(OP(=O)(OC)OC)o1: C | 15.444

CC(=O)C1CC(Cc2ccccc2)C(=O)O1:

[CH2-]C(=O)C1CC(Cc2ccccc2)C(=O)O1: C | 15.318
CC(=O)C1C[C-](Cc2ccccc2)C(=O)O1: C | 15.424
CC(=O)[C-]1CC(Cc2ccccc2)C(=O)O1: C | 15.500

C=CC=C(Oc1ccccc1)C(=O)S:

C=CC=C(Oc1ccccc1)C(=O)[S-]: S | 14.290

C=CC=CC(=O)C(C)C:

C=CC=CC(=O)[C-](C)C: C | 15.682

CC(=O)NCC(=O)C=[N+]=[N-]:

CC(=O)[N-]CC(=O)C=[N+]=[N-]: N | 15.034
CC(=O)N[CH-]C(=O)C=[N+]=[N-]: C | 15.225
[CH2-]C(=O)NCC(=O)C=[N+]=[N-]: C | 15.804

CC(=O)NC(=O)CC=O:

CC(=O)NC(=O)[CH-]C=O: C | 14.124
CC(=O)[N-]C(=O)CC=O: N | 14.735
[CH2-]C(=O)NC(=O)CC=O: C | 15.262

NCC(O)C(O)C1CC1:

NCC(O)C([O-])C1CC1: O | 15.523
NCC([O-])C(O)C1CC1: O | 15.652

C=C(COC=CCC#N)C(F)(F)F:

C=C(COC=C[CH-]C#N)C(F)(F)F: C | 15.480